## Isomers, calculated (gas phase, 298.15 K, ±0.2 kcal/mol)

### C7H9FO

isomer,ΔH relative to the lowest isomer listed (kcal/mol)
C=C/C=C(/CF)C(C)=O,1.2
C=C/C=C(\CF)C(C)=O,0.0

### C14H17F3

isomer,ΔH relative to the lowest isomer listed (kcal/mol)
FC(F)(F)[C@@H]1CCCC[C@@H]1Cc1ccccc1,0.5
FC(F)(F)[C@@H]1CCCC[C@H]1Cc1ccccc1,0.0

### C11H16O2

isomer,ΔH relative to the lowest isomer listed (kcal/mol)
COC(=O)/C=C/C=C\C=C/C(C)C,3.0
COC(=O)/C=C/C=C\C=C\C(C)C,1.4
COC(=O)/C=C/C=C/C=C\C(C)C,1.3
COC(=O)/C=C/C=C/C=C/C(C)C,0.0